A distorted molecule, calculated positions (nm) and forces (kJ/mol/nm, ±9). Atoms in the order of the SMILES, hydrogens last

# O=C(O)CC(=O)/N=C/F

Energy above the relaxed shape: 31.5 kJ/mol

atom x y z Fx Fy Fz
O1 -0.0877 -0.0092 0.1386 -20 -7 14
C2 -0.0062 0.0764 0.1158 21 10 -31
O3 0.0477 0.1542 0.2107 -4 -2 -2
C4 0.0471 0.1112 -0.0207 30 26 -5
C5 -0.0098 0.0178 -0.1248 -29 130 -9
O6 -0.0909 0.0519 -0.2069 -26 47 -10
N7 0.0472 -0.1109 -0.1219 -2373 -1950 1047
C8 -0.0335 -0.2057 -0.0829 7011 759 -2518
F9 0.0232 -0.3292 -0.0860 -1098 886 268
H10 0.0079 0.1275 0.2945 -3 -1 13
H11 0.1559 0.1049 -0.0185 -15 -2 8
H12 0.0186 0.2134 -0.0446 -2 11 4
H13 -0.1276 -0.2019 -0.0506 -3493 92 1219